# Computed electron affinities of radicals (isolated molecules, 298.15 K, from a machine-learned potential, ±0.4 kcal/mol)

| radical | anion | electron affinity (kcal/mol) |
| --- | --- | --- |
| CC1=C[N]C(O)=N1 | Cc1c[n-]c(O)n1 | 49.9 |